## Enthalpies of isomers (calculated, isolated molecules, 298.15 K, ±0.01 eV)

### C6H7FO3

| isomer | ΔH relative to the lowest isomer listed (eV) |
| --- | --- |
| CC(=O)[C@@H]1C[C@@H](F)OC1=O | 0.000 |
| CC(=O)[C@@H]1C[C@H](F)OC1=O | 0.063 |

### C15H23BrN4O2

| isomer | ΔH relative to the lowest isomer listed (eV) |
| --- | --- |
| CN(c1cc(CO)cc(NN)c1Br)[C@@]1(C)C[C@@]2(O)CC[C@H]2N1 | 0.000 |
| CN(c1cc(CO)cc(NN)c1Br)[C@@]1(C)C[C@]2(O)CC[C@@H]2N1 | 0.048 |
| CN(c1cc(CO)cc(NN)c1Br)[C@@]1(C)C[C@]2(O)CC[C@H]2N1 | 0.990 |
| CN(c1cc(CO)cc(NN)c1Br)[C@@]1(C)C[C@@]2(O)CC[C@@H]2N1 | 1.046 |

### C11H18OSi

| isomer | ΔH relative to the lowest isomer listed (eV) |
| --- | --- |
| C=C(C#CC)CO/C=C/[Si](C)(C)C | 0.000 |
| C=C(C#CC)CO/C=C\[Si](C)(C)C | 0.031 |